## Calculated reaction enthalpies from bond strengths (isolated molecules, 298.15 K, bond dissociation enthalpies in kJ/mol, ±3 kJ/mol)

COc1cccc(C(=O)CC(F)(F)F)c1 + ClCl -> Cl + COc1cc(Cl)cc(C(=O)CC(F)(F)F)c1: ΔH -119.5 kJ/mol
  broken: H-C in COc1cccc(C(=O)CC(F)(F)F)c1 473.2, Cl-Cl in ClCl 242.0
  formed: H-Cl in Cl 431.1, C-Cl in COc1cc(Cl)cc(C(=O)CC(F)(F)F)c1 403.6

COCOC(=O)COS(C)(=O)=O + CCl -> COC(=O)COS(C)(=O)=O + COCCl: ΔH 8.0 kJ/mol
  broken: O-C in COCOC(=O)COS(C)(=O)=O 388.6, C-Cl in CCl 349.7
  formed: O-C in COC(=O)COS(C)(=O)=O 381.3, C-Cl in COCCl 349.0